Conformers, calculated (gas phase, atoms numbered as in the SMILES, hydrogens last, from a machine-learned potential, ±0.004 eV)

**CC(C)(C)[C@H](O)C(=O)OCC1CC1**

| conformer | shape | ΔE (eV) |
| --- | --- | --- |
| 1 | C1-C2-C5-O6 -58°; C2-C5-O6-H24 -103°; C2-C5-C7-O8 99°; C5-C7-O9-C10 175°; C7-O9-C10-C11 -93°; hydrogen bond O6-H···O8 2.08 Å | 0.000 |
| 2 | C1-C2-C5-O6 65°; C2-C5-O6-H24 -108°; C2-C5-C7-O8 104°; C5-C7-O9-C10 175°; C7-O9-C10-C11 -91°; hydrogen bond O6-H···O8 2.03 Å | 0.000 |
| 3 | C1-C2-C5-O6 -55°; C2-C5-O6-H24 -107°; C2-C5-C7-O8 103°; C5-C7-O9-C10 179°; C7-O9-C10-C11 94°; hydrogen bond O6-H···O8 2.04 Å | 0.027 |
| 4 | C1-C2-C5-O6 -60°; C2-C5-O6-H24 -101°; C2-C5-C7-O8 96°; C5-C7-O9-C10 177°; C7-O9-C10-C11 174°; hydrogen bond O6-H···O8 2.11 Å | 0.036 |
| 5 | C1-C2-C5-O6 -55°; C2-C5-O6-H24 -109°; C2-C5-C7-O8 104°; C5-C7-O9-C10 179°; C7-O9-C10-C11 178°; hydrogen bond O6-H···O8 2.04 Å | 0.061 |

**C[C@@H]1C=C[C@H](CF)C=C1**

| conformer | shape | ΔE (eV) |
| --- | --- | --- |
| 1 | C4-C5-C6-F7 173° | 0.000 |
| 2 | C4-C5-C6-F7 -63° | 0.035 |

**CC(=O)Oc1nccc(N(C)C)n1**

| conformer | shape | ΔE (eV) |
| --- | --- | --- |
| 1 | C1-C2-O4-C5 -179°; C2-O4-C5-N6 93°; C8-C9-N10-C11 -170° | 0.000 |
| 2 | C1-C2-O4-C5 180°; C2-O4-C5-N6 93°; C8-C9-N10-C11 10° | 0.004 |
| 3 | C1-C2-O4-C5 -33°; C2-O4-C5-N6 -36°; C8-C9-N10-C11 -170° | 0.118 |
| 4 | C1-C2-O4-C5 26°; C2-O4-C5-N6 -133°; C8-C9-N10-C11 -169° | 0.145 |
| 5 | C1-C2-O4-C5 -29°; C2-O4-C5-N6 139°; C8-C9-N10-C11 -173° | 0.145 |

**CS(=O)(=O)c1cccc(C(=O)CC#N)c1**

| conformer | shape | ΔE (eV) |
| --- | --- | --- |
| 1 | C1-S2-C5-C6 -97°; C8-C9-C10-O11 -8°; C9-C10-C12-C13 -57° | 0.000 |
| 2 | C1-S2-C5-C6 -96°; C8-C9-C10-O11 -177°; C9-C10-C12-C13 63° | 0.059 |
| 3 | C1-S2-C5-C6 -85°; C8-C9-C10-O11 2°; C9-C10-C12-C13 -179° | 0.065 |
| 4 | C1-S2-C5-C6 -82°; C8-C9-C10-O11 11°; C9-C10-C12-C13 63° | 0.083 |
| 5 | C1-S2-C5-C6 -93°; C8-C9-C10-O11 177°; C9-C10-C12-C13 -180° | 0.107 |

**C[S@](=O)[C@H]1CC[C@H](C2CC2)C1=O**

| conformer | shape | ΔE (eV) |
| --- | --- | --- |
| 1 | C1-S2-C4-C5 166°; C6-C7-C8-C9 165° | 0.000 |
| 2 | C1-S2-C4-C5 166°; C6-C7-C8-C9 -89° | 0.010 |
| 3 | C1-S2-C4-C5 65°; C6-C7-C8-C9 85° | 0.016 |
| 4 | C1-S2-C4-C5 166°; C6-C7-C8-C9 50° | 0.022 |
| 5 | C1-S2-C4-C5 65°; C6-C7-C8-C9 -41° | 0.048 |

**C[S@](=O)[C@@H]1CC[C@H](C2CC2)C1=O**

| conformer | shape | ΔE (eV) |
| --- | --- | --- |
| 1 | C1-S2-C4-C5 -178°; C6-C7-C8-C9 157° | 0.000 |
| 2 | C1-S2-C4-C5 174°; C6-C7-C8-C9 -45° | 0.004 |
| 3 | C1-S2-C4-C5 177°; C6-C7-C8-C9 158° | 0.024 |
| 4 | C1-S2-C4-C5 -179°; C6-C7-C8-C9 -153° | 0.035 |
| 5 | C1-S2-C4-C5 -179°; C6-C7-C8-C9 -160° | 0.078 |